Reaction enthalpies from bond strengths (computed, gas phase, 298.15 K, bond dissociation enthalpies in kcal/mol, ±0.6 kcal/mol):

CSc1ccc2cc(F)oc2c1 + ClCl -> Fc1cc2ccc(SCCl)cc2o1 + Cl: ΔH -27.6 kcal/mol
  broken: C-H in CSc1ccc2cc(F)oc2c1 93.1, Cl-Cl in ClCl 57.8
  formed: C-Cl in Fc1cc2ccc(SCCl)cc2o1 75.5, H-Cl in Cl 103.0